Electron affinities of radicals (calculated, isolated molecules, 298.15 K, ±0.5 kcal/mol)

radical                    anion                       electron affinity (kcal/mol)
CSC1=CC(C=O)=N[N]1         CSc1cc(C=O)n[n-]1           77.0
CSc1cc(C[NH])[nH]n1        CSc1cc(C[NH-])[nH]n1        35.3
CSC1=N[N]C(CN)=C1          CSc1cc(CN)[n-]n1            63.7
CSC1=N[N]C(Cl)=C1          CSc1cc(Cl)[n-]n1            69.3
CSC1=N[N]C(N(C)C)=C1       CSc1cc(N(C)C)[n-]n1         51.1
CSc1cc([N]C(C)=O)[nH]n1    CSc1cc([N-]C(C)=O)[nH]n1    68.9
[CH2]C(=O)Nc1cc(SC)n[nH]1  [CH2-]C(=O)Nc1cc(SC)n[nH]1  54.1
CSC1=N[N]C(NC(C)=O)=C1     CSc1cc(NC(C)=O)[n-]n1       65.0
[CH2]C(=O)Oc1cc(SC)n[nH]1  [CH2-]C(=O)Oc1cc(SC)n[nH]1  61.5
CSC1=N[N]C(OC(C)=O)=C1     CSc1cc(OC(C)=O)[n-]n1       65.3